Distorted molecules: calculated positions (bohr) and forces (hartree/bohr, ±0.00018); atoms in the order of the SMILES, hydrogens last

C=CCN(O)C(=O)O

Energy above the relaxed shape: 0.0356 hartree

15
positions, forces
C 3.939 -1.116 -1.343 0.0322 -0.0947 0.0058
C 1.572 -1.810 -1.422 -0.0592 -0.0022 -0.0086
C -0.502 0.083 -2.072 -0.0388 0.0063 0.0125
N -2.306 0.509 0.141 -0.0136 -0.0795 -0.1051
O -3.783 -1.774 0.398 0.0099 0.0252 0.0067
C -1.660 1.496 2.216 0.0130 0.0581 0.1231
O -2.596 0.992 4.359 0.0196 0.0017 -0.0491
O 0.036 3.468 1.948 -0.0044 -0.0116 0.0327
H 4.536 0.617 -1.800 0.0197 0.0661 -0.0129
H 5.446 -2.658 -1.214 -0.0218 0.0268 0.0062
H 0.805 -3.735 -1.082 0.0147 0.0147 -0.0018
H 0.041 2.007 -2.347 0.0209 0.0084 -0.0097
H -1.829 -0.383 -3.708 0.0227 -0.0027 0.0238
H -4.013 -1.662 2.212 -0.0086 -0.0092 0.0086
H 0.362 3.964 3.749 -0.0065 -0.0074 -0.0324

O=C(O)/C=C\[C@H]1C[C@@H]1CCO

Energy above the relaxed shape: 0.1367 hartree

23
positions, forces
O 0.833 3.245 3.310 0.0310 -0.0349 -0.0012
C 2.913 2.182 3.549 -0.0182 0.0787 0.0256
O 4.556 3.113 5.376 -0.0481 0.0362 0.0248
C 4.146 0.317 1.996 0.1275 0.0399 0.2439
C 3.444 -0.478 0.010 -0.0448 -0.1316 -0.2155
C 1.361 0.258 -1.508 -0.0560 0.0101 0.0057
C 0.800 -0.564 -4.060 0.1212 -0.0987 -0.0230
C -0.769 -1.802 -2.214 0.0006 -0.0003 0.0108
C -3.486 -1.367 -2.257 -0.0577 0.1348 0.0228
C -4.776 -0.899 0.476 -0.0404 -0.0045 -0.0371
O -4.264 1.259 1.894 0.0080 0.0130 -0.0107
H 3.538 4.588 6.398 0.0349 -0.0592 -0.0438
H 5.978 -0.614 3.092 -0.0510 0.0271 -0.0319
H 4.398 -2.196 -0.805 -0.0020 0.0191 0.0071
H 0.652 2.060 -1.075 -0.0142 0.0199 0.0078
H 2.630 -1.857 -4.895 -0.0541 0.0330 0.0192
H 0.185 0.572 -5.448 -0.0286 0.0426 -0.0401
H -0.484 -3.690 -1.597 0.0222 -0.0144 0.0014
H -3.852 0.791 -3.052 0.0098 -0.0515 0.0049
H -4.745 -2.559 -3.319 0.0064 -0.0127 -0.0058
H -7.027 -0.996 0.377 0.0523 -0.0017 -0.0024
H -4.026 -2.461 1.354 0.0042 -0.0430 0.0381
H -2.466 1.547 2.084 -0.0031 -0.0018 -0.0006

CC(=O)N1C[C@H]1c1ccc(Cl)cc1

Energy above the relaxed shape: 0.0510 hartree

23
positions, forces
C -0.261 -2.623 5.667 -0.0591 0.0182 0.0121
C -1.568 0.087 5.206 0.0787 -0.0784 -0.0237
O -2.770 1.058 6.755 -0.0503 0.0418 0.0481
N -0.699 1.205 2.981 0.0306 0.0075 0.0554
C -2.232 3.057 1.898 -0.0686 0.0153 0.0043
C -1.824 0.646 0.694 -0.0192 -0.0823 -0.0504
C -0.153 0.099 -1.492 0.0417 0.0408 -0.0117
C -1.118 -0.947 -3.707 0.0625 0.0156 0.0026
C 0.394 -1.195 -5.901 -0.0211 -0.0006 0.0268
C 2.773 -0.341 -5.819 0.0621 0.0134 -0.0076
Cl 4.836 -0.644 -8.525 -0.0182 0.0011 0.0184
C 3.889 0.746 -3.667 -0.0136 0.0211 0.0373
C 2.465 1.149 -1.448 -0.0486 -0.0312 -0.0092
H -0.218 -3.563 3.860 0.0083 -0.0075 -0.0023
H -1.602 -3.667 7.029 0.0252 0.0147 -0.0215
H 1.566 -2.346 6.527 0.0045 -0.0001 -0.0016
H -4.202 3.316 2.635 0.0246 0.0015 -0.0018
H -1.372 4.615 1.102 0.0178 0.0322 -0.0116
H -3.281 -0.888 0.806 0.0016 0.0224 -0.0005
H -2.889 -1.674 -3.757 -0.0540 -0.0184 0.0007
H -0.242 -2.100 -7.546 -0.0125 -0.0089 -0.0179
H 5.758 1.534 -3.542 0.0070 -0.0051 -0.0146
H 3.050 2.069 0.395 0.0006 -0.0132 -0.0312